Distorted molecules: computed positions (Å), relaxed positions (Å), forces (kcal/mol/Å, ±0.2) and work on the way back, half of force times distance (kcal/mol); atoms in the order of the SMILES, hydrogens last

N#Cc1ccc([C@@H](F)CC(F)(F)F)cc1

atom	x (Å)	y (Å)	z (Å)	x0 (Å)	y0 (Å)	z0 (Å)	Fx (kcal/mol/Å)	Fy (kcal/mol/Å)	Fz (kcal/mol/Å)	work (kcal/mol)
N1	-0.379	-1.355	-5.290	-0.453	-1.375	-5.319	13.4	-62.1	-237.0	3.6
C2	-0.424	-1.061	-4.247	-0.450	-1.048	-4.208	-31.9	48.7	272.7	6.0
C3	-0.486	-0.710	-2.807	-0.451	-0.638	-2.833	72.1	114.0	-89.3	6.5
C4	-1.269	-1.268	-1.827	-1.196	-1.352	-1.894	-47.1	-105.4	-70.9	5.1
C5	-1.178	-1.081	-0.517	-1.196	-0.952	-0.565	123.4	162.0	-71.5	11.1
C6	-0.412	0.153	-0.192	-0.456	0.158	-0.169	-121.8	-154.4	123.0	3.7
C7	-0.528	0.518	1.339	-0.414	0.579	1.275	133.2	122.1	-120.7	15.2
F8	-1.502	0.043	1.912	-1.529	0.092	1.935	-154.9	-63.3	64.1	1.3
C9	0.680	0.104	2.030	0.831	0.047	1.964	123.8	-148.4	-175.4	19.4
C10	1.013	0.548	3.244	1.072	0.641	3.329	39.4	124.4	121.0	12.1
F11	2.173	0.273	3.780	2.231	0.201	3.832	40.0	-43.3	-4.5	2.6
F12	0.131	0.259	4.131	0.115	0.337	4.204	-51.4	-19.2	47.6	1.4
F13	1.091	1.911	3.217	1.148	1.979	3.267	-14.8	26.3	-5.9	0.3
C14	0.127	0.749	-1.167	0.282	0.872	-1.113	167.0	209.9	-85.0	23.6
C15	0.293	0.590	-2.589	0.292	0.477	-2.441	-147.9	-186.3	152.9	21.9
H16	-1.975	-2.125	-2.188	-1.771	-2.210	-2.209	32.4	35.5	12.4	1.7
H17	-1.771	-1.508	0.072	-1.779	-1.493	0.164	-102.3	-81.8	116.5	5.2
H18	-0.527	1.672	1.276	-0.449	1.667	1.346	-5.9	-32.2	13.5	0.3
H19	1.642	0.274	1.303	1.707	0.281	1.359	-51.9	3.6	38.9	-0.6
H20	0.879	-1.085	2.130	0.762	-1.036	2.062	-30.3	50.8	-10.9	3.4
H21	0.827	1.766	-0.784	0.846	1.744	-0.811	-47.3	-57.5	-20.2	0.5
H22	0.893	1.152	-3.117	0.858	1.029	-3.176	62.8	56.6	-71.3	-2.5

Sum of the work: 141.6 kcal/mol. Energy above the relaxed shape: 141.2 kcal/mol

CC(=O)C[C@@H](C=O)/C=C/Oc1ccccc1

atom	x (Å)	y (Å)	z (Å)	x0 (Å)	y0 (Å)	z0 (Å)	Fx (kcal/mol/Å)	Fy (kcal/mol/Å)	Fz (kcal/mol/Å)	work (kcal/mol)
C1	4.862	-0.446	2.126	4.870	-0.418	2.142	-12.4	15.1	12.3	0.3
C2	3.841	0.264	1.229	3.851	0.238	1.253	13.1	-106.8	47.5	2.0
O3	4.014	1.336	0.819	4.012	1.345	0.788	8.4	92.0	-37.7	1.0
C4	2.621	-0.556	0.963	2.586	-0.553	0.977	-53.3	4.5	-4.7	0.9
C5	1.896	-0.154	-0.341	1.930	-0.140	-0.329	31.5	29.1	-2.4	0.7
C6	2.829	-0.457	-1.518	2.838	-0.473	-1.497	26.3	-35.1	43.1	0.9
O7	3.857	-1.109	-1.385	3.866	-1.097	-1.393	-20.4	17.3	-5.0	0.0
C8	0.589	-0.797	-0.576	0.603	-0.805	-0.549	12.1	-21.3	8.5	0.3
C9	-0.499	-0.115	-0.837	-0.503	-0.116	-0.817	-37.7	25.7	-3.3	0.0
O10	-1.700	-0.754	-1.116	-1.677	-0.746	-1.113	37.6	0.2	-5.0	0.4
C11	-2.823	-0.077	-0.823	-2.840	-0.088	-0.793	-34.1	14.2	22.6	0.6
C12	-3.968	-0.417	-1.551	-3.963	-0.421	-1.545	-4.8	-3.2	-2.8	0.0
C13	-5.196	0.147	-1.254	-5.178	0.183	-1.257	31.2	32.4	38.4	0.8
C14	-5.257	1.110	-0.185	-5.276	1.119	-0.231	-30.0	-16.9	-38.5	1.1
C15	-4.141	1.459	0.541	-4.149	1.437	0.515	2.3	-35.0	-33.7	0.8
C16	-2.924	0.825	0.245	-2.924	0.832	0.244	19.5	6.9	8.4	0.0
H17	5.627	0.259	2.403	5.649	0.289	2.405	6.6	5.8	1.6	0.2
H18	4.402	-0.832	3.049	4.395	-0.816	3.039	-0.1	1.3	-9.4	0.1
H19	5.319	-1.263	1.606	5.303	-1.261	1.601	2.2	-11.7	-9.1	0.0
H20	2.756	-1.633	0.973	2.814	-1.618	0.974	12.4	-0.7	0.4	0.4
H21	1.918	-0.364	1.808	1.901	-0.374	1.809	9.3	0.0	-9.0	-0.1
H22	1.786	0.960	-0.369	1.796	0.945	-0.348	-1.0	-16.6	2.9	0.1
H23	2.510	-0.147	-2.474	2.481	-0.126	-2.482	-11.1	13.9	-32.6	0.4
H24	0.544	-1.878	-0.520	0.554	-1.886	-0.510	-1.4	-0.3	-2.0	0.0
H25	-0.549	0.996	-0.831	-0.528	0.968	-0.862	1.7	-21.2	-3.5	0.4
H26	-3.890	-1.153	-2.335	-3.863	-1.145	-2.340	3.4	-1.0	-2.9	0.0
H27	-6.047	-0.073	-1.848	-6.050	-0.075	-1.840	-14.5	-4.6	-5.4	0.0
H28	-6.234	1.582	-0.032	-6.224	1.590	-0.013	12.3	-2.3	5.5	0.1
H29	-4.259	2.166	1.298	-4.218	2.153	1.321	5.2	22.0	27.3	0.3
H30	-2.035	1.040	0.868	-2.058	1.060	0.847	-14.7	-3.8	-11.5	0.3

Sum of the work: 11.9 kcal/mol. Energy above the relaxed shape: 11.8 kcal/mol

CC(=O)COC(=O)COC(C)=O

atom	x (Å)	y (Å)	z (Å)	x0 (Å)	y0 (Å)	z0 (Å)	Fx (kcal/mol/Å)	Fy (kcal/mol/Å)	Fz (kcal/mol/Å)	work (kcal/mol)
C1	0.008	2.279	-1.170	0.008	2.279	-1.170	61.8	37.5	102.9	0.0
C2	-0.301	1.423	-2.145	-0.547	1.569	-2.368	-247.5	110.7	-243.7	65.7
O3	-1.366	2.054	-3.114	-1.366	2.054	-3.114	113.3	-69.6	100.1	0.0
C4	-0.021	0.181	-2.710	-0.021	0.181	-2.710	38.1	-49.7	7.8	0.0
O5	0.798	-0.401	-1.689	0.798	-0.401	-1.689	25.0	-42.1	10.1	0.0
C6	0.122	-0.891	-0.640	0.122	-0.891	-0.640	2.5	-3.6	-0.3	0.0
O7	-1.071	-0.863	-0.523	-1.071	-0.863	-0.523	-0.6	0.4	-0.3	0.0
C8	1.087	-1.498	0.353	1.087	-1.498	0.353	0.6	0.0	1.2	0.0
O9	0.441	-1.770	1.582	0.441	-1.770	1.582	0.2	0.3	-0.5	0.0
C10	0.073	-0.659	2.262	0.073	-0.659	2.262	-0.1	-0.5	0.8	0.0
C11	-0.707	-1.011	3.487	-0.707	-1.011	3.487	0.2	0.3	0.2	0.0
O12	0.346	0.451	1.887	0.346	0.451	1.887	0.0	0.4	-0.6	0.0
H13	-0.375	3.294	-1.153	-0.375	3.294	-1.153	-7.2	-8.2	-14.7	0.0
H14	-0.278	1.761	-0.254	-0.278	1.761	-0.254	7.6	5.3	16.6	0.0
H15	1.097	2.283	-1.205	1.097	2.283	-1.205	11.4	9.0	18.5	0.0
H16	0.624	0.268	-3.582	0.624	0.268	-3.582	-0.5	1.1	-0.4	0.0
H17	-0.866	-0.461	-2.939	-0.866	-0.461	-2.939	-4.1	8.8	2.7	0.0
H18	1.436	-2.456	-0.027	1.436	-2.456	-0.027	-0.2	0.5	0.0	0.0
H19	1.932	-0.826	0.486	1.932	-0.826	0.486	-0.1	-0.3	-0.1	0.0
H20	-0.761	-0.148	4.141	-0.761	-0.148	4.141	0.0	0.0	0.0	0.0
H21	-1.712	-1.296	3.180	-1.712	-1.296	3.180	-0.2	-0.2	-0.1	0.0
H22	-0.257	-1.858	3.997	-0.257	-1.858	3.997	-0.1	0.0	-0.1	0.0

Sum of the work: 65.7 kcal/mol. Energy above the relaxed shape: 83.6 kcal/mol

CSc1ccc(CO)s1

atom	x (Å)	y (Å)	z (Å)	x0 (Å)	y0 (Å)	z0 (Å)	Fx (kcal/mol/Å)	Fy (kcal/mol/Å)	Fz (kcal/mol/Å)	work (kcal/mol)
C1	1.397	2.256	2.232	1.359	2.278	2.259	-56.8	13.0	62.5	2.1
S2	1.764	0.575	2.286	1.732	0.509	2.278	-2.0	-54.9	-18.3	1.9
C3	0.901	0.017	0.815	0.916	-0.004	0.823	16.7	-8.3	4.6	0.2
C4	1.506	-0.541	-0.323	1.496	-0.508	-0.311	-6.7	31.9	27.9	0.7
C5	0.549	-0.840	-1.316	0.540	-0.911	-1.281	-36.3	19.7	88.9	1.0
C6	-0.751	-0.651	-0.832	-0.752	-0.696	-0.883	-19.4	-22.5	-77.3	2.5
C7	-2.036	-0.934	-1.706	-1.998	-0.953	-1.667	23.8	1.6	27.2	1.0
O8	-3.048	-1.630	-0.968	-2.973	-1.682	-0.939	23.3	-13.9	-3.8	1.2
S9	-0.863	-0.026	0.708	-0.808	-0.032	0.703	33.3	8.9	16.8	0.8
H10	1.759	2.708	1.401	1.764	2.742	1.364	24.7	31.5	-58.9	1.7
H11	0.276	2.393	2.290	0.288	2.445	2.319	29.5	3.7	2.2	0.3
H12	1.891	2.690	3.115	1.838	2.700	3.139	-8.9	0.2	-5.0	0.2
H13	2.596	-0.610	-0.430	2.566	-0.586	-0.429	-15.0	0.1	2.2	0.2
H14	0.814	-1.339	-2.146	0.791	-1.333	-2.243	10.0	-31.5	-70.3	3.2
H15	-2.526	0.007	-1.954	-2.485	-0.019	-1.940	6.2	-2.1	-9.0	0.1
H16	-1.681	-1.504	-2.598	-1.717	-1.468	-2.590	-10.8	12.5	11.4	0.5
H17	-2.619	-2.453	-0.674	-2.556	-2.479	-0.604	-11.5	10.0	-1.1	-0.5

Sum of the work: 17.1 kcal/mol. Energy above the relaxed shape: 17.0 kcal/mol

NN(C=O)C(=O)O

atom	x (Å)	y (Å)	z (Å)	x0 (Å)	y0 (Å)	z0 (Å)	Fx (kcal/mol/Å)	Fy (kcal/mol/Å)	Fz (kcal/mol/Å)	work (kcal/mol)
N1	-1.058	0.064	-1.216	-1.069	0.118	-1.226	-8.5	71.9	-19.1	2.1
N2	-0.204	0.011	-0.082	-0.213	-0.049	-0.127	-46.1	-28.6	-17.3	1.5
C3	-0.585	-0.974	0.809	-0.634	-0.922	0.837	-42.3	2.3	-10.7	0.9
O4	0.022	-1.249	1.810	-0.010	-1.177	1.853	14.4	-8.2	17.0	-0.2
C5	0.989	0.700	-0.091	1.010	0.683	-0.098	25.4	21.4	-34.8	0.2
O6	1.269	1.399	-1.060	1.288	1.419	-1.000	-2.4	-20.8	44.6	1.1
O7	1.723	0.457	0.975	1.755	0.474	0.969	14.2	16.7	-8.4	0.4
H8	-0.468	-0.057	-2.053	-0.541	-0.108	-2.061	-3.7	-2.4	13.3	0.1
H9	-1.361	1.125	-1.337	-1.290	1.104	-1.294	17.1	-64.5	11.8	1.5
H10	-1.603	-1.439	0.563	-1.600	-1.366	0.590	33.7	14.5	-0.2	0.6
H11	1.275	-0.212	1.536	1.302	-0.175	1.557	-1.8	-2.2	3.9	0.0

Sum of the work: 8.3 kcal/mol. Energy above the relaxed shape: 8.5 kcal/mol